# Calculated effects of one substituent (isolated molecules, 298.15 K, machine-learned potential, ±0.019 eV)

## Bond dissociation enthalpy

substituent: molecule, product, bond dissociation enthalpy (eV)
- silyl: FC([SiH3])CC1CC1, [F] + [SiH3][CH]CC1CC1, 4.578
- trimethylsilyl: C[Si](C)(C)C(F)CC1CC1, C[Si](C)(C)[CH]CC1CC1 + [F], 4.672
- dihydroxyboryl: OB(O)C(F)CC1CC1, OB(O)[CH]CC1CC1 + [F], 4.692
- H: FCCC1CC1, [F] + [CH2]CC1CC1, 4.909
- methyl: CC(F)CC1CC1, C[CH]CC1CC1 + [F], 5.006
- trifluoromethoxy: FC(CC1CC1)OC(F)(F)F, [F] + FC(F)(F)O[CH]CC1CC1, 5.121

## Hydrolysis of the C(=O)-O bond with O

substituent: molecule, product, reaction enthalpy (eV)
- carbamoyl: NC(=O)CC(=O)OC(=O)CCF, NC(=O)CC(=O)O + O=C(O)CCF, -0.508
- hydroxymethyl: O=C(CCO)OC(=O)CCF, O=C(O)CCF + O=C(O)CCO, -0.478
- nitro: O=C(CCF)OC(=O)C[N+](=O)[O-], O=C(O)CCF + O=C(O)C[N+](=O)[O-], -0.472
- H: CC(=O)OC(=O)CCF, CC(=O)O + O=C(O)CCF, -0.468
- methyl: CCC(=O)OC(=O)CCF, CCC(=O)O + O=C(O)CCF, -0.448
- benzyl: O=C(CCF)OC(=O)CCc1ccccc1, O=C(O)CCF + O=C(O)CCc1ccccc1, -0.437
- silyl: O=C(C[SiH3])OC(=O)CCF, O=C(O)CCF + O=C(O)C[SiH3], -0.411

## Proton affinity

substituent: molecule, product, proton affinity (eV)
- bromo: BrC1CN1, BrC1C[NH2+]1, 9.040
- 4-nitrophenyl: O=[N+]([O-])c1ccc(C2CN2)cc1, O=[N+]([O-])c1ccc(C2C[NH2+]2)cc1, 9.202
- ethynyl: C#CC1CN1, C#CC1C[NH2+]1, 9.269
- mercapto: SC1CN1, SC1C[NH2+]1, 9.294
- H: C1CN1, C1C[NH2+]1, 9.400
- carbamoyl: NC(=O)C1CN1, NC(=O)C1C[NH2+]1, 9.449
- cyclopropyl: C1CC1C1CN1, C1CC1C1C[NH2+]1, 9.645
- dimethylamino: CN(C)C1CN1, CN(C)C1C[NH2+]1, 9.680